Relaxed molecules: computed positions (bohr); atoms in no particular order

atom x y z
C1 1.613 0.754 1.465
N2 3.440 1.756 5.526
H3 1.318 -0.422 -4.829
H4 -0.457 -3.250 -4.938
H5 1.932 -2.858 -2.629
C6 -3.548 0.581 -3.428
H7 4.642 3.294 2.143
C8 -2.737 -2.859 -0.323
C9 0.448 -1.891 -3.675
H10 -4.485 -0.760 -4.682
H11 1.874 1.693 6.619
H12 1.650 4.464 3.050
H13 -1.336 -3.833 0.826
H14 -4.186 -2.093 0.925
C15 -1.508 -0.747 -1.876
O16 2.688 -1.566 1.785
H17 -2.730 2.078 -4.585
H18 4.729 2.836 6.425
H19 -3.626 -4.233 -1.578
H20 -4.975 1.420 -2.199
C21 2.846 2.786 3.024
H22 -0.948 3.107 -0.247
C23 -0.278 1.175 -0.152
H24 3.633 -1.437 3.349

SMILES: CC(C)(C)/C=C(\O)CN


atom x y z
C1 -3.105 0.627 3.359
H2 5.050 -0.968 -1.056
N3 0.488 0.474 0.567
H4 -4.574 1.767 4.183
C5 -0.912 -1.137 -4.367
C6 1.840 1.513 -1.555
O7 -1.355 -3.498 3.234
H8 -1.694 3.632 1.141
C9 -1.471 1.665 1.668
H10 0.597 -1.404 0.938
H11 -4.382 -4.512 6.017
H12 -1.408 -1.832 -6.219
H13 5.260 1.943 0.627
O14 -4.696 -2.741 5.716
H15 2.090 1.096 -5.680
C16 4.649 1.052 -1.124
F17 6.019 2.088 -3.097
C18 -2.920 -2.000 4.043
H19 1.546 3.560 -1.549
C20 1.002 0.468 -4.066
H21 -2.026 -1.791 -2.783

SMILES: C=C[C@H](CF)N/C=C\C(=O)O